Isomers, computed (isolated molecules, 298.15 K)

**C10H11NO2 (±0.01 eV)**

isomer	enthalpy above the lowest of these (eV)
CC(=O)/C(Cc1ccccc1)=N/O	0.000
CC(=O)/C(Cc1ccccc1)=N\O	0.182

**C4H7N3 (±0.007 eV)**

isomer	enthalpy above the lowest of these (eV)
N#C[C@H]1C[N@]1CN	0.022
N#C[C@H]1C[N@@]1CN	0.000

**C13H17N5O2 (±0.013 eV)**

isomer	enthalpy above the lowest of these (eV)
N#C[C@](CN)([C@H]1C[C@@H]1O)[C@H](N)Cc1ccnc(C=O)n1	0.102
N#C[C@](CN)([C@H](N)Cc1ccnc(C=O)n1)[C@@H]1C[C@H]1O	0.062
N#C[C@](CN)([C@H]1C[C@H]1O)[C@H](N)Cc1ccnc(C=O)n1	0.000
N#C[C@](CN)([C@H](N)Cc1ccnc(C=O)n1)[C@@H]1C[C@@H]1O	0.172

**C7H12N3O2PS (±0.01 eV)**

isomer	enthalpy above the lowest of these (eV)
CC[C@H](N)[P@](C[N+](=O)[O-])c1ccns1	0.032
CC[C@H](N)[P@@](C[N+](=O)[O-])c1ccns1	0.000

**C7H10N2OS (±0.009 eV)**

isomer	enthalpy above the lowest of these (eV)
CNc1cc(C/C=N/O)cs1	0.000
CNc1cc(C/C=N\O)cs1	0.023

**C10H12F3NO (±0.03 eV)**

isomer	enthalpy above the lowest of these (eV)
CN(C)c1cccc(CO)c1C(F)(F)F	0.267
C#C[C@H]1CC[C@@H](C(F)(F)F)[C@H](C(N)=O)C1	0.000